# Bond strengths, calculated (isolated molecules, 298.15 K, some bonds left out, ±0.4 kcal/mol)

## COOCC(C)(C)C

bond  radicals formed                         bond dissociation enthalpy (kcal/mol)
C-O   methyl radical ([CH3]) + CC(C)(C)CO[O]  66.4
O-O   methoxy radical (C[O]) + CC(C)(C)C[O]   37.1
C-O   CO[O] + [CH2]C(C)(C)C                   69.3
C-C   COOC[C](C)C + methyl radical ([CH3])    87.0
C-H   [CH2]C(C)(C)COOC + hydrogen atom ([H])  102.7

## COOCC(C)=O

bond  radicals formed                       bond dissociation enthalpy (kcal/mol)
C-O   methyl radical ([CH3]) + CC(=O)CO[O]  68.8
O-O   methoxy radical (C[O]) + CC(=O)C[O]   38.2
C-O   CO[O] + [CH2]C(C)=O                   62.1
C-C   COOC[C]=O + methyl radical ([CH3])    85.2
C-H   [CH2]C(=O)COOC + hydrogen atom ([H])  96.0

## COOCC(C)C

bond  radicals formed                      bond dissociation enthalpy (kcal/mol)
C-O   methyl radical ([CH3]) + CC(C)CO[O]  66.3
O-O   methoxy radical (C[O]) + CC(C)C[O]   38.1
C-O   CO[O] + [CH2]C(C)C                   69.3
C-C   C[CH]COOC + methyl radical ([CH3])   89.2
C-H   COOC[C](C)C + hydrogen atom ([H])    96.9
C-H   [CH2]C(C)COOC + hydrogen atom ([H])  101.7

## COOCC(F)(F)F

bond  radicals formed                         bond dissociation enthalpy (kcal/mol)
C-O   methyl radical ([CH3]) + [O]OCC(F)(F)F  70.2
O-O   methoxy radical (C[O]) + [O]CC(F)(F)F   38.8
C-O   CO[O] + [CH2]C(F)(F)F                   67.7
C-F   COOC[C](F)F + fluorine atom ([F])       126.5

## COOCC(N)=O

bond  radicals formed                       bond dissociation enthalpy (kcal/mol)
C-O   methyl radical ([CH3]) + NC(=O)CO[O]  69.4
O-O   methoxy radical (C[O]) + NC(=O)C[O]   38.1
C-O   CO[O] + [CH2]C(N)=O                   66.0
C-N   COOC[C]=O + amino radical ([NH2])     100.8
N-H   COOCC([NH])=O + hydrogen atom ([H])   115.5

## COOCC=O

bond  radicals formed                    bond dissociation enthalpy (kcal/mol)
C-O   methyl radical ([CH3]) + [O]OCC=O  68.8
O-O   methoxy radical (C[O]) + [O]CC=O   38.9
C-O   CO[O] + [CH2]C=O                   59.9
C-H   COOC[C]=O + hydrogen atom ([H])    89.1